## Bond strengths, calculated (isolated molecules, 298.15 K, ±1.9 kJ/mol)

### C=CC1(C)CCCC1

bond	radicals formed	bond dissociation enthalpy (kJ/mol)
C-H	[CH]=CC1(C)CCCC1 + [H]	463
C-H	C=[C]C1(C)CCCC1 + [H]	449
C-H	[CH2]C1(C=C)CCCC1 + [H]	427
C-H	C=CC1(C)[CH]CCC1 + [H]	407
C-H	C=CC1(C)C[CH]CC1 + [H]	402
C-C	[CH]=C + C[C]1CCCC1	401
C-C	C=C[C]1CCCC1 + [CH3]	298

### CCCC#CCCO

bond	radicals formed	bond dissociation enthalpy (kJ/mol)
C-C	[C]#CCCC + [CH2]CO	526
C-C	[CH2]CC + [C]#CCCO	521
O-H	CCCC#CCC[O] + [H]	443
C-H	[CH2]CCC#CCCO + [H]	424
C-H	C[CH]CC#CCCO + [H]	418
C-O	[CH2]CC#CCCC + [OH]	403
C-H	CCCC#CC[CH]O + [H]	400
C-C	[CH3] + [CH2]CC#CCCO	379
C-H	CCCC#C[CH]CO + [H]	378
C-H	CC[CH]C#CCCO + [H]	372
C-C	[CH2]C + [CH2]C#CCCO	327
C-C	[CH2]C#CCCC + [CH2]O	320

### CC(CCC#N)[N+](=O)[O-]

bond	radicals formed	bond dissociation enthalpy (kJ/mol)
C-C	[CH2]CC(C)[N+](=O)[O-] + [C]#N	503
C-H	[CH2]C(CCC#N)[N+](=O)[O-] + [H]	432
C-H	CC([CH]CC#N)[N+](=O)[O-] + [H]	422
C-H	CC(C[CH]C#N)[N+](=O)[O-] + [H]	392
C-H	C[C](CCC#N)[N+](=O)[O-] + [H]	391
C-C	[CH3] + N#CCC[CH][N+](=O)[O-]	372
C-C	C[CH][N+](=O)[O-] + [CH2]CC#N	365
C-C	[CH2]C(C)[N+](=O)[O-] + [CH2]C#N	351
C-N	C[CH]CCC#N + O=[N+][O-]	259